Bonds broken and formed, computed (gas phase, 298.15 K, bond dissociation enthalpies in kJ/mol, machine-learned potential, ±2 kJ/mol)

CCc1ccc(F)nn1 + S -> CCS + Fc1cccnn1: ΔH 34 kJ/mol
  broken: C-C in CCc1ccc(F)nn1 426, S-H in S 380
  formed: C-S in CCS 311, C-H in Fc1cccnn1 461